Proton affinities (calculated, gas phase, 298.15 K, ±2 kJ/mol):

COC(=O)CNc1cccc(NC(C)=O)c1

ion formed: atom | proton affinity (kJ/mol)
- COC(=O)C[NH2+]c1cccc(NC(C)=O)c1: N | 933
- COC(=O)CNc1cccc(NC(C)=[OH+])c1: O | 918
- COC(=[OH+])CNc1cccc(NC(C)=O)c1: O | 893

COC(=O)CNc1cccc(OC(C)=O)c1

- COC(=O)C[NH2+]c1cccc(OC(C)=O)c1: N | 923
- COC(=O)CNc1cccc(OC(C)=[OH+])c1: O | 885
- COC(=[OH+])CNc1cccc(OC(C)=O)c1: O | 878
- COC(=O)CNc1cccc([OH+]C(C)=O)c1: O | 783

COC(=O)CNc1cccc(OC)c1

- COC(=O)C[NH2+]c1cccc(OC)c1: N | 926
- COC(=[OH+])CNc1cccc(OC)c1: O | 872
- COC(=O)CNc1cccc([OH+]C)c1: O | 809

COC(=O)CNc1cccc(S(C)(=O)=O)c1

- COC(=O)C[NH2+]c1cccc(S(C)(=O)=O)c1: N | 891
- COC(=O)CNc1cccc(S(C)(=O)=[OH+])c1: O | 852
- COC(=[OH+])CNc1cccc(S(C)(=O)=O)c1: O | 848

COC(=O)CNc1cccc(S)c1

- COC(=O)C[NH2+]c1cccc(S)c1: N | 913
- COC(=[OH+])CNc1cccc(S)c1: O | 862
- COC(=O)CNc1cccc([SH2+])c1: S | 817

COC(=O)CNc1cccc(SC)c1

- COC(=O)C[NH2+]c1cccc(SC)c1: N | 923
- COC(=[OH+])CNc1cccc(SC)c1: O | 870
- COC(=O)CNc1cccc([SH+]C)c1: S | 866

COC(=O)CNc1ccccc1

- COC(=O)C[NH2+]c1ccccc1: N | 918
- COC(=[OH+])CNc1ccccc1: O | 865

COC(=O)c1cccc(NCC#N)c1

- COC(=[OH+])c1cccc(NCC#N)c1: O | 858
- COC(=O)c1cccc([NH2+]CC#N)c1: N | 855
- COC(=O)c1cccc(NCC#[NH+])c1: N | 800
- C[OH+]C(=O)c1cccc(NCC#N)c1: O | 795

COC(=O)c1cccc(NCC(C)(C)C)c1

- COC(=O)c1cccc([NH2+]CC(C)(C)C)c1: N | 933
- COC(=[OH+])c1cccc(NCC(C)(C)C)c1: O | 877

COC(=O)c1cccc(NCC=O)c1

- COC(=O)c1cccc([NH2+]CC=O)c1: N | 896
- COC(=[OH+])c1cccc(NCC=O)c1: O | 863
- C[OH+]C(=O)c1cccc(NCC=O)c1: O | 773

COC(=O)c1cccc(NCCN)c1

- COC(=O)c1cccc([NH2+]CCN)c1: N | 945
- COC(=O)c1cccc(NCC[NH3+])c1: N | 937
- COC(=[OH+])c1cccc(NCCN)c1: O | 877
- C[OH+]C(=O)c1cccc(NCCN)c1: O | 795

COC(=O)c1cccc(NCCO)c1

- COC(=O)c1cccc([NH2+]CCO)c1: N | 933
- COC(=[OH+])c1cccc(NCCO)c1: O | 881